Computed electron affinities of radicals (isolated molecules, 298.15 K, ±2 kJ/mol)

| radical | anion | electron affinity (kJ/mol) |
| --- | --- | --- |
| [NH]N1CCN(Cc2ccccc2)CC1 | [NH-]N1CCN(Cc2ccccc2)CC1 | 26.2 |
| CCCC(C)[CH]C#N | CCCC(C)[CH-]C#N | 140.7 |
| [CH2]C=[O+][O-] | [CH2-]C=[O+][O-] | 170.9 |
| N[C](CO)C(=O)NCC(=O)O | N[C-](CO)C(=O)NCC(=O)O | 209.1 |
| [NH]C(CO)C(=O)NCC(=O)O | [NH-]C(CO)C(=O)NCC(=O)O | 230.2 |
| NC(=O)[C](C=O)C[SiH3] | NC(=O)[C-](C=O)C[SiH3] | 260.3 |
| NC(C[O])C(=O)NCC(=O)O | NC(C[O-])C(=O)NCC(=O)O | 273.8 |
| [NH]C(=O)C(C=O)C[SiH3] | [NH-]C(=O)C(C=O)C[SiH3] | 334.1 |
| NC(CO)C(=O)[N]CC(=O)O | NC(CO)C(=O)[N-]CC(=O)O | 390.2 |